**Bond dissociation enthalpy by substituent, computed (isolated molecules, 298.15 K, from a machine-learned potential, ±0.6 kcal/mol)**

substituent	molecule	product	bond dissociation enthalpy (kcal/mol)
carbamoyl	CC(=O)c1ccccc1C(N)=O	CC(=O)c1c[c]ccc1C(N)=O + [H]	112.9
methyl	CC(=O)c1ccccc1C	CC(=O)c1c[c]ccc1C + [H]	113.1
isopropyl	CC(=O)c1ccccc1C(C)C	CC(=O)c1c[c]ccc1C(C)C + [H]	113.1
formyl	CC(=O)c1ccccc1C=O	CC(=O)c1c[c]ccc1C=O + [H]	113.1
methoxycarbonyl	COC(=O)c1ccccc1C(C)=O	COC(=O)c1cc[c]cc1C(C)=O + [H]	112.9
dimethylamino	CC(=O)c1ccccc1N(C)C	CC(=O)c1c[c]ccc1N(C)C + [H]	113.5
carboxy	CC(=O)c1ccccc1C(=O)O	CC(=O)c1c[c]ccc1C(=O)O + [H]	112.9
H	CC(=O)c1ccccc1	CC(=O)c1c[c]ccc1 + [H]	112.7
cyano	CC(=O)c1ccccc1C#N	CC(=O)c1c[c]ccc1C#N + [H]	113.2
aminomethyl	CC(=O)c1ccccc1CN	CC(=O)c1c[c]ccc1CN + [H]	113.1
methoxy	COc1ccccc1C(C)=O	COc1cc[c]cc1C(C)=O + [H]	113.7
amino	CC(=O)c1ccccc1N	CC(=O)c1c[c]ccc1N + [H]	114.1
chloro	CC(=O)c1ccccc1Cl	CC(=O)c1c[c]ccc1Cl + [H]	113.5
acetamido	CC(=O)Nc1ccccc1C(C)=O	CC(=O)Nc1cc[c]cc1C(C)=O + [H]	113.7
hydroxy	CC(=O)c1ccccc1O	CC(=O)c1c[c]ccc1O + [H]	114.0
benzyl	CC(=O)c1ccccc1Cc1ccccc1	CC(=O)c1c[c]ccc1Cc1ccccc1 + [H]	113.1
trifluoromethyl	CC(=O)c1ccccc1C(F)(F)F	CC(=O)c1c[c]ccc1C(F)(F)F + [H]	113.2
mercapto	CC(=O)c1ccccc1S	CC(=O)c1c[c]ccc1S + [H]	113.6
fluoro	CC(=O)c1ccccc1F	CC(=O)c1c[c]ccc1F + [H]	113.7
acetyl	CC(=O)c1ccccc1C(C)=O	CC(=O)c1c[c]ccc1C(C)=O + [H]	112.9

substituent	molecule	product	bond dissociation enthalpy (kcal/mol)
carboxymethyl	O=C(O)CNC(=O)Nc1ccco1	O=[C]NCC(=O)O + [NH]c1ccco1	70.6
2-furyl	O=C(Nc1ccco1)Nc1ccco1	O=[C]Nc1ccco1 + [NH]c1ccco1	71.1
H	NC(=O)Nc1ccco1	N[C]=O + [NH]c1ccco1	69.9
propargyl	C#CCNC(=O)Nc1ccco1	C#CCN[C]=O + [NH]c1ccco1	70.2
mercapto	O=C(NS)Nc1ccco1	O=[C]NS + [NH]c1ccco1	71.6
methylsulfonyl	CS(=O)(=O)NC(=O)Nc1ccco1	CS(=O)(=O)N[C]=O + [NH]c1ccco1	74.6
phenyl	O=C(Nc1ccccc1)Nc1ccco1	O=[C]Nc1ccccc1 + [NH]c1ccco1	70.0